**Computed geometry and vibrations (isolated molecules, Å, at the energy minimum)**

**FC(F)/C=C/C=C\Oc1ccccc1, C11H10F2O**

24
FC(F)/C=C/C=C\Oc1ccccc1 C11H10F2O
F 5.2444 1.8650 0.0586
C 4.0655 2.3707 0.5200
F 4.3957 3.4139 1.3327
C 3.3184 1.3384 1.2757
C 2.0871 0.9604 0.9135
C 1.3177 -0.0504 1.6082
C 0.0729 -0.4022 1.2653
O -0.5947 0.2442 0.2692
C -1.5795 -0.4568 -0.3891
C -2.6290 0.2909 -0.9100
C -3.6335 -0.3516 -1.6196
C -3.5949 -1.7313 -1.8047
C -2.5382 -2.4642 -1.2812
C -1.5182 -1.8320 -0.5745
H 3.5115 2.7660 -0.3303
H 3.8243 0.9110 2.1325
H 1.6221 1.4224 0.0504
H 1.7595 -0.5515 2.4577
H -0.4862 -1.1699 1.7842
H -2.6422 1.3591 -0.7500
H -4.4510 0.2270 -2.0253
H -4.3793 -2.2278 -2.3567
H -2.4932 -3.5335 -1.4302
H -0.6791 -2.3980 -0.1963

Vibrational wavenumbers, cm⁻¹: 21, 38, 39, 74, 112, 150, 192, 205, 269, 370, 389, 419, 424, 480, 515, 531, 565, 610, 622, 703, 718, 769, 786, 840, 865, 865, 914, 944, 982, 1002, 1003, 1016, 1035, 1047, 1079, 1088, 1099, 1164, 1172, 1187, 1192, 1244, 1268, 1295, 1323, 1324, 1353, 1371, 1403, 1448, 1492, 1530, 1641, 1646, 1680, 1721, 3102, 3168, 3179, 3181, 3188, 3194, 3203, 3205, 3210, 3216
Zero-point energy: 115.9 kcal/mol
Entropy at 298.15 K (vibrations below 60 cm^-1 counted as 60): 475.8 J/(mol K)
Rotational constants (GHz): 2.048, 0.202, 0.198

**FC(F)/C=C\C=C\Oc1ccccc1, C11H10F2O**

24
FC(F)/C=C\C=C\Oc1ccccc1 C11H10F2O
F -3.7459 3.4525 2.2317
C -2.8963 3.5744 1.1716
F -3.1129 4.8162 0.6527
C -3.2032 2.5402 0.1541
C -2.3480 1.5961 -0.2640
C -0.9854 1.3868 0.1797
C -0.2470 0.4038 -0.3479
O 1.0581 0.2424 -0.0092
C 1.6005 -1.0117 -0.1836
C 2.9536 -1.0667 -0.4942
C 3.5646 -2.3032 -0.6457
C 2.8309 -3.4767 -0.4924
C 1.4808 -3.4055 -0.1762
C 0.8561 -2.1720 -0.0130
H -1.8811 3.5507 1.5582
H -4.2043 2.5890 -0.2519
H -2.7051 0.9015 -1.0161
H -0.5391 2.0179 0.9349
H -0.6273 -0.2768 -1.1013
H 3.5035 -0.1447 -0.6127
H 4.6164 -2.3499 -0.8884
H 3.3108 -4.4369 -0.6117
H 0.9062 -4.3106 -0.0415
H -0.1860 -2.1168 0.2668

Vibrational wavenumbers, cm⁻¹: 18, 27, 40, 64, 108, 146, 206, 225, 301, 332, 341, 420, 433, 477, 520, 552, 559, 615, 624, 676, 704, 771, 778, 834, 840, 864, 914, 943, 982, 1002, 1006, 1019, 1023, 1044, 1082, 1099, 1135, 1157, 1172, 1184, 1191, 1261, 1275, 1288, 1326, 1348, 1356, 1371, 1385, 1475, 1492, 1530, 1642, 1646, 1676, 1720, 3127, 3154, 3162, 3188, 3195, 3197, 3202, 3204, 3211, 3216
Zero-point energy: 115.9 kcal/mol
Entropy at 298.15 K (vibrations below 60 cm^-1 counted as 60): 476.3 J/(mol K)
Rotational constants (GHz): 2.583, 0.192, 0.186